# Tautomers (computed, isolated molecules, 298.15 K, from a machine-learned potential, ±1.5 kJ/mol)

tautomer A: tautomer B, ΔH (A to B) (kJ/mol), ΔG (A to B) (kJ/mol), B at equilibrium (%)
C=CNC(C=C)[N+](=O)[O-]: C=CC(N=CC)[N+](=O)[O-], -6, -9, 97
C=CNC(C=C)[N+](=O)[O-]: C=CNC(C=C)=[N+]([O-])O, 31, 30, <1
C=CNC(C=C)[N+](=O)[O-]: C=CC(N=CC)=[N+]([O-])O, 11, 9, 2
C=CNC(F)C=C: C=CC(F)N=CC, -14, -14, >99
C=CNC([SiH3])C=C: C=CC([SiH3])N=CC, -27, -30, >99
N#CC=CO: N#CCC=O, -5, -8, 96